Electron affinities of radicals, calculated (isolated molecules, 298.15 K, machine-learned potential, ±0.02 eV)

| radical | anion | electron affinity (eV) |
| --- | --- | --- |
| CN(C)CCCC[NH] | CN(C)CCCC[NH-] | 0.734 |
| CN(C)CC[CH]C(N)=O | CN(C)CC[CH-]C(N)=O | 1.474 |
| CN(C)CC[CH]C=O | CN(C)CC[CH-]C=O | 1.795 |
| CN(C)CCCC[O] | CN(C)CCCC[O-] | 1.883 |
| CN(C)CCCC([NH])=O | CN(C)CCCC([NH-])=O | 2.802 |